## Vibrations, computed (isolated molecules, harmonic)

### N#Cc1oc(NO)nc1/C(=N\c1nn[nH]n1)[N+](=O)[O-], C6H3N9O4

Vibrational wavenumbers, cm⁻¹: 22, 51, 54, 71, 88, 98, 112, 119, 146, 170, 189, 244, 293, 311, 332, 349, 382, 458, 484, 488, 544, 558, 610, 623, 640, 692, 712, 732, 763, 770, 777, 796, 868, 881, 1001, 1005, 1034, 1067, 1075, 1142, 1181, 1205, 1266, 1269, 1323, 1356, 1383, 1402, 1413, 1481, 1488, 1536, 1622, 1633, 1649, 1757, 2282, 3556, 3655, 3815
Zero-point energy: 341.1 kJ/mol
Entropy at 298.15 K (vibrations below 60 cm^-1 counted as 60): 543.3 J/(mol K)
Rotational constants (GHz): 0.511, 0.326, 0.231

### COC[C@@H](C#N)CS, C5H9NOS

Vibrational wavenumbers, cm⁻¹: 52, 88, 109, 128, 186, 224, 251, 271, 318, 376, 443, 553, 606, 695, 791, 863, 955, 1003, 1037, 1089, 1120, 1174, 1186, 1232, 1238, 1256, 1307, 1329, 1354, 1430, 1468, 1484, 1502, 1511, 1528, 2293, 2697, 3002, 3007, 3046, 3062, 3067, 3087, 3148, 3149
Zero-point energy: 357.2 kJ/mol
Entropy at 298.15 K (vibrations below 60 cm^-1 counted as 60): 408.0 J/(mol K)
Rotational constants (GHz): 2.034, 1.178, 0.853

### COCON=O, C2H5NO3

Vibrational wavenumbers, cm⁻¹: 73, 128, 185, 200, 310, 424, 514, 641, 784, 967, 1046, 1129, 1187, 1208, 1248, 1342, 1427, 1479, 1501, 1507, 1521, 1722, 3020, 3048, 3097, 3140, 3161
Zero-point energy: 215.4 kJ/mol
Entropy at 298.15 K (vibrations below 60 cm^-1 counted as 60): 340.8 J/(mol K)
Rotational constants (GHz): 10.094, 1.924, 1.820

### COC(=O)[C@H]1C=C[C@@H](C(N)=O)C=C1, C9H11NO3

Vibrational wavenumbers, cm⁻¹: 28, 65, 92, 112, 146, 155, 183, 226, 267, 298, 355, 401, 438, 451, 463, 574, 578, 604, 633, 685, 722, 769, 787, 805, 894, 899, 943, 954, 988, 998, 1002, 1018, 1054, 1114, 1121, 1185, 1187, 1209, 1219, 1234, 1262, 1332, 1360, 1373, 1374, 1401, 1439, 1479, 1497, 1508, 1650, 1684, 1726, 1761, 1775, 3061, 3069, 3069, 3154, 3167, 3170, 3186, 3187, 3190, 3528, 3698
Zero-point energy: 508.2 kJ/mol
Entropy at 298.15 K (vibrations below 60 cm^-1 counted as 60): 459.7 J/(mol K)
Rotational constants (GHz): 1.573, 0.518, 0.473

### COC(=O)[C@H]1C=C[C@H](C(N)=O)C=C1, C9H11NO3

Vibrational wavenumbers, cm⁻¹: 29, 34, 50, 93, 115, 151, 170, 223, 266, 304, 314, 357, 410, 439, 453, 544, 577, 590, 619, 644, 708, 735, 777, 806, 896, 924, 931, 944, 988, 999, 1008, 1038, 1065, 1100, 1124, 1183, 1186, 1215, 1222, 1232, 1267, 1314, 1347, 1364, 1369, 1401, 1446, 1479, 1497, 1509, 1619, 1687, 1732, 1767, 1797, 3000, 3046, 3067, 3150, 3165, 3178, 3181, 3192, 3198, 3599, 3738
Zero-point energy: 505.8 kJ/mol
Entropy at 298.15 K (vibrations below 60 cm^-1 counted as 60): 472.0 J/(mol K)
Rotational constants (GHz): 2.340, 0.381, 0.356

### CNCc1c([N+](=O)[O-])c(O)c(Br)c(S(=O)(=O)C/C=N\O)c1P(C)C, C12H17BrN3O6PS

Vibrational wavenumbers, cm⁻¹: 23, 32, 44, 52, 55, 74, 83, 86, 97, 114, 122, 144, 150, 162, 174, 178, 186, 194, 200, 202, 229, 233, 257, 259, 267, 289, 295, 311, 332, 336, 346, 358, 382, 412, 420, 460, 475, 498, 521, 570, 581, 594, 630, 665, 673, 685, 704, 710, 735, 773, 783, 789, 828, 840, 846, 887, 892, 912, 925, 928, 939, 963, 985, 1009, 1054, 1065, 1137, 1142, 1159, 1178, 1189, 1190, 1228, 1258, 1267, 1281, 1317, 1322, 1333, 1336, 1377, 1381, 1391, 1405, 1424, 1445, 1452, 1453, 1460, 1466, 1476, 1481, 1499, 1509, 1529, 1543, 1586, 1598, 1630, 1698, 2953, 2978, 3037, 3044, 3068, 3071, 3117, 3127, 3128, 3138, 3150, 3156, 3160, 3206, 3531, 3694, 3834
Zero-point energy: 792.8 kJ/mol
Entropy at 298.15 K (vibrations below 60 cm^-1 counted as 60): 732.6 J/(mol K)
Rotational constants (GHz): 0.224, 0.169, 0.120